## Enthalpies of isomers of C9H15NO3, computed (isolated molecules, 298.15 K, ±0.2 kcal/mol)

| isomer | ΔH relative to the lowest isomer listed (kcal/mol) |
| --- | --- |
| CC(=O)N[C@H]1CCCC[C@H]1C(=O)O | 0.0 |
| CC(=O)N[C@H]1CCCC[C@@H]1C(=O)O | 0.8 |